Tautomers (computed, gas phase, 298.15 K, ±0.5 kcal/mol):

tautomer A: tautomer B | ΔH (A to B) (kcal/mol) | ΔG (A to B) (kcal/mol)
- O=CCC=Cc1cccs1: OC=CC=Cc1cccs1 | 2.6 | 3.1